Calculated geometry (gas phase, Å, at the energy minimum)

16
C4H7F2NOS
H -0.95 0.53 -2.62
H 2.02 -1.73 2.48
C -0.02 -0.34 -0.19
H 1.74 -2.35 0.84
H 0.82 1.42 0.34
H 2.40 -0.70 1.07
H 0.13 -1.15 -0.89
H -1.45 1.24 0.35
F -2.72 0.10 -1.79
C 1.74 -1.47 1.47
S 0.07 -0.80 1.55
C -1.60 0.87 -1.80
N 0.54 0.96 -0.53
O 0.17 0.49 2.26
C -0.91 0.79 -0.48
F -1.98 2.14 -2.05

Structure: C[S@@](=O)[C@@H]1N[C@H]1C(F)F